Relaxed molecules, calculated positions (Å). Atoms in the order of the SMILES, hydrogens last

atom x y z
C1 0.018 0.133 5.059
P2 -0.218 1.347 3.697
C3 1.461 2.101 3.724
C4 -0.015 0.249 2.273
C5 -0.878 0.256 1.251
C6 -0.764 -0.573 0.043
C7 -2.021 -1.053 -0.649
C8 -1.184 0.011 -1.287
C9 -0.383 -0.287 -2.508
C10 0.990 -0.045 -2.531
C11 1.737 -0.297 -3.676
C12 1.117 -0.793 -4.817
C13 -0.253 -1.038 -4.806
C14 -0.995 -0.787 -3.656
H15 -0.855 -0.514 5.129
H16 0.119 0.670 6.003
H17 0.907 -0.482 4.908
H18 2.247 1.344 3.697
H19 1.574 2.762 2.867
H20 1.574 2.695 4.631
H21 0.842 -0.423 2.239
H22 -1.731 0.930 1.291
H23 0.083 -1.245 0.011
H24 -2.966 -0.770 -0.211
H25 -1.990 -2.039 -1.089
H26 -1.583 1.017 -1.234
H27 1.473 0.341 -1.641
H28 2.802 -0.107 -3.678
H29 1.695 -0.993 -5.707
H30 -0.741 -1.426 -5.688
H31 -2.060 -0.981 -3.645

Bonds of each atom but hydrogen, with their lengths:
C1: P2 1.840, H15 1.089, H16 1.091, H17 1.091
P2: C1 1.840, C3 1.841, C4 1.810
C3: P2 1.841, H18 1.092, H19 1.088, H20 1.090
C4: P2 1.810, C5 1.338, H21 1.090
C5: C4 1.338, C6 1.470, H22 1.088
C6: C5 1.470, C7 1.513, C8 1.512, H23 1.082
C7: C6 1.513, C8 1.497, H24 1.079, H25 1.080
C8: C6 1.512, C7 1.497, C9 1.490, H26 1.084
C9: C8 1.490, C10 1.394, C14 1.394
C10: C9 1.394, C11 1.390, H27 1.084
C11: C10 1.390, C12 1.390, H28 1.082
C12: C11 1.390, C13 1.392, H29 1.080
C13: C12 1.392, C14 1.391, H30 1.080
C14: C9 1.394, C13 1.391, H31 1.083

Double bond: C4=C5
Aromatic bonds: C9:C10, C9:C14, C10:C11, C11:C12, C12:C13, C13:C14

C4=C5 E: P2 and C6 on opposite sides

SMILES: CP(C)/C=C/[C@H]1C[C@@H]1c1ccccc1

---

atom x y z
C1 -0.691 1.205 -2.027
S2 -0.190 1.874 -0.440
O3 1.278 2.070 -0.498
C4 -0.430 0.355 0.533
C5 -0.041 0.620 1.992
O6 0.465 -0.626 2.493
C7 0.794 -1.461 1.489
O8 1.217 -2.563 1.640
C9 0.528 -0.749 0.159
N10 -0.017 -1.733 -0.822
O11 0.758 -2.163 -1.655
O12 -1.193 -2.040 -0.709
H13 -0.642 2.030 -2.732
H14 -1.709 0.823 -1.965
H15 0.010 0.428 -2.326
H16 -1.463 0.021 0.443
H17 0.748 1.369 2.059
H18 -0.885 0.907 2.609
H19 1.465 -0.365 -0.247

Bonds of each atom but hydrogen, with their lengths:
C1: S2 1.794, H13 1.086, H14 1.089, H15 1.088
S2: C1 1.794, O3 1.482, C4 1.820
O3: S2 1.482
C4: S2 1.820, C5 1.533, C9 1.509, H16 1.089
C5: C4 1.533, O6 1.435, H17 1.090, H18 1.084
O6: C5 1.435, C7 1.347
C7: O6 1.347, O8 1.190, C9 1.532
O8: C7 1.190
C9: C4 1.509, C7 1.532, N10 1.493, H19 1.091
N10: C9 1.493, O11 1.216, O12 1.221
O11: N10 1.216
O12: N10 1.221

Double bonds: S2=O3, C7=O8, N10=O11

SMILES: C[S@](=O)[C@@H]1COC(=O)[C@H]1[N+](=O)[O-]